Geometry (computed, gas phase, Å, at the energy minimum)

33
C10H16N6O
C -0.2377 0.2706 -1.1373
H 1.1076 -0.8293 -2.3566
H -2.1059 -1.0961 -2.3261
C 0.0861 -1.9986 3.5345
H -2.4252 1.1340 0.2827
C -0.7216 -1.3592 0.6309
H 2.4159 1.7290 -1.2703
H -2.3923 -2.2989 -1.0458
H -0.3938 -2.9163 3.2603
N 0.9464 0.0608 3.5127
H 0.1978 2.3791 -0.7509
H -1.3250 2.1284 1.2533
C -1.6402 -1.7190 -1.5687
C -1.7155 1.9570 0.2495
C 2.2413 1.3346 -3.3134
H 1.5039 -0.1158 5.4679
O -1.1317 -2.4451 1.0004
N -1.0260 1.1118 -2.0228
N 0.0402 -0.5465 1.4442
H 2.8312 2.1869 -3.6173
H -0.4209 1.4726 -2.7547
C -0.6115 1.6572 -0.7226
N 1.0653 -0.5589 4.6830
C 0.3222 -0.8465 2.7659
N -0.9802 -0.8420 -0.6141
H 1.6734 -0.5764 -0.7113
H -2.2444 2.8556 -0.0647
N 0.5753 -1.7783 4.7556
H 1.8613 0.6877 -4.0942
H 0.2515 0.3911 1.1529
C 1.1849 -0.0883 -1.5569
H -0.9381 -2.4122 -2.0381
C 2.0058 1.0710 -2.0279
SMILES: C=CC[C@]1(N(C)C(=O)Nc2cn[nH]n2)N[C@H]1C

53
C17H29N4O2P
C 3.5775 -3.8230 0.1066
H 1.6369 4.7166 1.0943
H -2.0897 3.3737 2.4415
H 4.2016 -2.9990 0.4450
C -3.4838 1.3735 -2.4508
H 4.0014 -4.2880 -0.7762
H -0.2131 -0.8448 2.2888
C -1.4625 1.1073 0.4634
O 2.2864 -3.3482 -0.2915
N -2.3124 -1.1387 0.6874
H -1.3771 -3.0598 -1.0625
C 0.1902 -2.3392 0.2584
N 0.6842 4.6660 1.4010
H -0.1158 -4.2274 -0.7282
P 1.2324 0.1669 -0.9799
C -0.4302 1.1756 1.6076
H -1.2033 1.8407 -0.3002
H 0.1828 -2.9221 -1.8598
C -1.2529 3.9786 2.1454
C 1.5205 -0.8503 -2.4839
C -1.7964 -0.2752 -1.6184
H 3.4795 -4.5428 0.9148
H 2.2225 -0.2886 -3.1012
H -1.8950 6.1073 2.4421
H -4.5063 1.6921 -2.5933
C 0.0720 -0.7869 0.1673
H -1.1033 0.3832 -2.1468
C 2.9028 -0.0124 -0.2311
H 1.3179 -0.1050 1.8870
H -2.7030 2.0267 -2.8191
H 0.9991 2.2253 0.5867
H -0.4290 -2.5963 1.1210
C -3.1915 0.2222 -1.8473
C -0.3047 -3.1733 -0.9246
C 0.2792 -0.1808 1.5807
C -1.1533 5.3878 2.1402
H 3.5933 0.4550 -0.9350
C -1.4082 -0.3120 -0.1256
H -4.0046 -0.4051 -1.4972
H -2.4978 -2.0310 0.2475
H 1.9544 -1.8227 -2.2591
H 3.2213 -1.0395 -0.0738
H 0.6040 -0.9768 -3.0563
C 1.5787 -2.7660 0.6974
H -0.9170 1.3098 2.5721
N 0.0160 5.8115 1.6884
H -2.4752 1.3431 0.7901
H -3.2039 -0.6701 0.7795
C -0.0327 3.5484 1.6613
O 2.0167 -2.6308 1.8115
N 0.5172 2.2843 1.4781
H -1.6968 -1.2717 -2.0517
H 2.9708 0.5316 0.7084
SMILES: C=CC[C@]1(N)C[C@H](Nc2ccn[nH]2)C[C@]1([C@@H](C)C(=O)OC)P(C)C

53
C17H29N4O2P
H 2.5442 -1.6518 -0.5276
H 0.2034 -0.0532 -2.9417
N -4.3589 0.4747 -4.0561
H -0.4360 -4.4192 1.2015
H 2.7164 -0.0755 1.5215
C 0.1976 -0.6967 0.2719
H 3.3038 2.3778 -0.2468
N -3.5275 1.1672 -3.2408
H 1.5600 -1.4837 3.1408
H 0.4226 1.9252 -0.6987
O 0.0347 0.6496 3.2581
N 2.2659 -0.8396 -1.0671
H -0.5597 3.0663 3.8335
C -2.0715 -0.4920 1.5393
H 5.6046 1.6540 -0.0125
C -0.8222 0.2282 1.0201
O -0.3598 2.3743 1.8852
H 1.0770 -3.1794 3.2070
C -0.7419 -3.4335 0.8495
C 4.7960 1.0773 0.4132
H -1.6034 -3.1123 1.4296
H -4.1295 -1.3771 -4.9658
H -1.1620 2.0213 -2.4265
C -2.3577 0.5287 -3.0059
C -3.6877 -0.6346 -4.3238
C -0.3118 1.0562 2.1784
C -0.4659 -0.9797 -1.1013
H -0.0580 4.2412 2.5829
C 0.0583 3.2297 2.9549
H -0.0129 -1.8518 -1.5683
C 0.8766 1.0813 -1.2224
H -3.8329 2.0379 -2.8488
H -1.0268 -3.5322 -0.1962
H -1.8400 -1.1340 2.3839
C -0.1883 0.2670 -1.9734
H 1.0968 3.0323 3.2124
H -1.6712 -1.4315 -3.7447
H -1.5349 -1.1601 -1.0137
H -1.1686 0.9465 0.2786
C 3.5259 1.4639 0.2953
H 1.6392 1.4702 -1.8970
H 1.7815 1.4158 1.4638
P 0.7306 -2.3443 1.0145
C 2.3565 0.7169 0.8604
N -1.3978 1.0758 -2.1562
H -0.1423 -1.8922 3.3068
C -2.4219 -0.6642 -3.6969
H -2.7997 0.2482 1.8721
H -2.5394 -1.0855 0.7583
H 5.0558 0.1740 0.9505
H 3.1123 -0.3652 -1.3592
C 0.7916 -2.1919 2.8402
C 1.4789 0.0796 -0.2327
SMILES: C=CC[C@]1(N)C[C@H](Nc2ccn[nH]2)C[C@@]1([C@@H](C)C(=O)OC)P(C)C

29
C10H17NO
C -2.4786 -2.7663 -2.1102
H -1.6244 -2.3948 0.3336
C -0.5094 -0.6337 -0.1174
C 0.0088 -0.5063 1.3163
H 3.4917 1.6727 1.8698
H 1.2471 -0.7710 -1.1390
C 3.2754 2.5238 1.2398
C 0.9461 1.7254 0.7193
H 0.2347 -1.5020 1.6979
H 0.1356 2.2235 1.2757
H -0.7843 -0.0789 1.9378
H 0.0514 -1.6591 -1.7853
O 0.4888 1.5252 -0.6186
H -2.9259 -2.8533 -3.0899
N 0.4711 -1.3792 -0.9063
H -2.0662 -3.6637 -1.6672
C -1.8268 -1.4173 -0.1085
H 1.5262 0.5559 2.4262
H 4.0535 3.2642 1.1271
H 1.9272 3.5311 -0.0070
C 2.1042 2.6684 0.6241
H -2.8691 -0.7260 -1.9383
H -1.4909 1.3025 -0.0728
C 1.2387 0.3923 1.3866
H -1.0207 0.7610 -1.7028
C -2.4406 -1.6018 -1.4627
H 2.0841 -0.0803 0.8829
H -2.5303 -0.8961 0.5459
C -0.7174 0.7838 -0.6570
SMILES: C=CC[C@]1(N)CC[C@@H](C=C)OC1

42
C15H21ClO5
H -3.8237 0.6953 2.1007
H 0.4765 0.3577 -2.0261
H -1.0821 3.5187 1.5452
C 1.8121 0.1532 -0.3848
H -1.5422 0.8920 -0.9460
C -2.1967 -1.1556 0.8995
C 0.5764 0.8045 -1.0399
H -2.1522 -3.2297 -0.8713
H 0.7596 1.8690 -1.1776
C 0.2627 -1.5612 0.6393
C -1.2599 2.9003 0.6708
H -3.7525 -0.7336 -0.6086
H 2.3526 2.5092 1.6994
C 4.3482 0.6608 -0.8722
H -2.3617 -2.2341 0.9588
C -0.9723 -0.9156 0.0072
C 1.4804 -1.3374 -0.2348
O 2.4955 0.2704 1.9502
H -1.5391 -2.9936 -2.5142
H 4.3200 1.7005 -0.5451
H 1.2917 -1.6989 -1.2434
O -0.5521 1.1108 2.0663
H -0.7433 3.3117 -0.1953
H 5.0812 0.5423 -1.6630
H 0.4239 -1.1336 1.6272
H -5.0143 0.8828 0.6972
C -0.7404 0.5790 -0.2728
H -1.9664 -0.8156 1.9076
C -0.8216 1.4860 0.9442
H -2.3269 2.8877 0.4425
C -3.4311 -0.4772 0.3949
C -4.1252 0.4173 1.0985
C 2.9964 0.2596 -1.3854
H 0.0996 -2.6313 0.7675
H -0.4104 -3.3479 -1.1993
C -1.3303 -2.8209 -1.4623
O -1.2072 -1.4210 -1.3167
H 4.6128 0.0484 -0.0105
C 2.1733 0.8172 0.9339
O 2.7960 -0.0174 -2.5436
Cl 2.8681 -2.3181 0.3380
O 2.1246 2.1683 0.8242
SMILES: C=CC[C@]1(OC)C[C@H](Cl)[C@](C(C)=O)(C(=O)O)C[C@@H]1C(C)=O

42
C15H21ClO5
C 1.2062 -2.6617 -1.5702
O -1.4250 -1.7300 -0.6908
C -0.8421 -0.2247 -3.0139
H -0.9733 2.2213 0.4836
H 1.2251 1.4066 -0.3560
H 2.2627 -0.9820 3.5111
H -3.0080 -2.8668 -1.1765
C 0.4907 1.2425 1.6685
C -0.9231 -0.4161 -0.4575
C -2.8238 -1.8407 -0.8710
H -1.6983 -0.5348 1.5462
O 1.0219 3.4636 1.0086
H 0.3070 -2.7098 -2.1808
C 0.0983 0.1399 -3.8832
H 1.3908 4.2939 1.3358
C 1.2119 0.6585 0.4341
C -1.6502 0.2012 0.7472
H 2.1165 0.5509 4.3773
C 0.5587 -0.6284 -0.0668
C 0.6881 0.2724 2.8485
O 2.3564 -0.5879 -1.6283
H 2.2559 0.4592 0.6688
H 0.2298 -0.3843 -4.8187
H 0.5236 -1.3665 0.7424
H 2.0630 -3.0116 -2.1383
H 2.8593 0.5352 2.7837
H -3.3695 -1.6458 0.0529
C -1.0997 0.4686 -1.7106
H -0.4527 1.3432 -1.6341
H -2.1253 0.8492 -1.7093
Cl -1.9237 2.1817 2.5923
H 0.7744 0.9579 -3.6724
H 1.0311 -3.2932 -0.7008
H -1.4843 -1.0642 -3.2530
H -3.1940 -1.1705 -1.6505
O 1.5714 2.8787 3.0969
H -2.6680 0.4691 0.4634
C 1.0931 2.5907 2.0331
C 1.4449 -1.2360 -1.1582
C 2.0837 0.0848 3.3948
C -0.9707 1.4579 1.2586
O -0.2326 -0.3719 3.2929
SMILES: C=CC[C@]1(OC)C[C@@H](Cl)[C@](C(C)=O)(C(=O)O)C[C@@H]1C(C)=O